# Tautomeric equilibria (computed, isolated molecules, 298.15 K, from a machine-learned potential, ±0.016 eV)

| tautomer A | tautomer B | ΔH (A to B) (eV) | ΔG (A to B) (eV) | B at equilibrium (%) |
| --- | --- | --- | --- | --- |
| C#CCNC(=O)CS | C#CCNC(O)C=S | 1.263 | 1.293 | <1 |
| C#CCNC(=O)CS | C#CCN=C(O)CS | 0.621 | 0.647 | <1 |
| C#CCNC(=O)CS | C#CCNC(O)=CS | 0.820 | 0.857 | <1 |